Conformers (computed, isolated molecules, atoms numbered as in the SMILES, hydrogens last, from a machine-learned potential, ±0.4 kJ/mol)

CC(=O)NCN[C@@H]1CCO[C@@H]2C[C@H](NC(=O)c3nn[nH]n3)CC[C@@H]12:

conformer: shape, relative energy (kJ/mol)
- 1: C1-C2-N4-C5 -177°; C2-N4-C5-N6 66°; N4-C5-N6-C7 59°; C5-N6-C7-C8 -99°; C12-C13-N14-C15 86°; N6 on C7 equatorial; C12 on C11 equatorial; C23 on C24 equatorial; O10 on C11 equatorial; N14 on C13 equatorial; C7 on C24 equatorial, 0.00
- 2: C1-C2-N4-C5 179°; C2-N4-C5-N6 112°; N4-C5-N6-C7 -63°; C5-N6-C7-C8 77°; C12-C13-N14-C15 153°; N6 on C7 equatorial; C12 on C11 equatorial; C23 on C24 equatorial; O10 on C11 equatorial; N14 on C13 equatorial; C7 on C24 equatorial, 0.87
- 3: C1-C2-N4-C5 172°; C2-N4-C5-N6 -73°; N4-C5-N6-C7 179°; C5-N6-C7-C8 73°; C12-C13-N14-C15 82°; N6 on C7 equatorial; C12 on C11 equatorial; C23 on C24 equatorial; O10 on C11 equatorial; N14 on C13 equatorial; C7 on C24 equatorial, 3.33
- 4: C1-C2-N4-C5 9°; C2-N4-C5-N6 102°; N4-C5-N6-C7 -63°; C5-N6-C7-C8 -80°; C12-C13-N14-C15 159°; N6 on C7 equatorial; C12 on C11 equatorial; C23 on C24 equatorial; O10 on C11 equatorial; N14 on C13 equatorial; C7 on C24 equatorial, 12.75
- 5: C1-C2-N4-C5 171°; C2-N4-C5-N6 -72°; N4-C5-N6-C7 180°; C5-N6-C7-C8 -71°; C12-C13-N14-C15 87°, 20.31

CC(=O)NCN[C@@H]1CCO[C@H]2C[C@@H](NC(=O)c3nn[nH]n3)CC[C@@H]21:

- 1: C1-C2-N4-C5 177°; C2-N4-C5-N6 -121°; N4-C5-N6-C7 101°; C5-N6-C7-C8 -63°; C12-C13-N14-C15 -157°; N6 on C7 axial; C12 on C11 equatorial; C23 on C24 equatorial; O10 on C11 equatorial; N14 on C13 equatorial; C7 on C24 equatorial, 0.00
- 2: C1-C2-N4-C5 -179°; C2-N4-C5-N6 63°; N4-C5-N6-C7 60°; C5-N6-C7-C8 -132°; C12-C13-N14-C15 -159°; N6 on C7 axial; C12 on C11 equatorial; C23 on C24 equatorial; O10 on C11 equatorial; N14 on C13 equatorial; C7 on C24 equatorial, 2.74
- 3: C1-C2-N4-C5 175°; C2-N4-C5-N6 -70°; N4-C5-N6-C7 -179°; C5-N6-C7-C8 -134°; C12-C13-N14-C15 63°; N6 on C7 axial; C12 on C11 equatorial; C23 on C24 equatorial; O10 on C11 equatorial; N14 on C13 equatorial; C7 on C24 equatorial, 17.36
- 4: C1-C2-N4-C5 11°; C2-N4-C5-N6 -156°; N4-C5-N6-C7 -177°; C5-N6-C7-C8 -137°; C12-C13-N14-C15 63°; N6 on C7 axial; C12 on C11 equatorial; C23 on C24 equatorial; O10 on C11 equatorial; N14 on C13 equatorial; C7 on C24 equatorial, 26.66
- 5: C1-C2-N4-C5 -180°; C2-N4-C5-N6 -65°; N4-C5-N6-C7 -56°; C5-N6-C7-C8 -70°; C12-C13-N14-C15 -84°, 27.71

CC(=O)NCNNc1cc(Cl)ns1:

- 1: C1-C2-N4-C5 174°; C2-N4-C5-N6 75°; N4-C5-N6-N7 -82°; C5-N6-N7-C8 -96°; N6-N7-C8-C9 166°; hydrogen bond N7-H···O3 1.93 Å, 0.00
- 2: C1-C2-N4-C5 178°; C2-N4-C5-N6 66°; N4-C5-N6-N7 58°; C5-N6-N7-C8 145°; N6-N7-C8-C9 167°, 3.14
- 3: C1-C2-N4-C5 -176°; C2-N4-C5-N6 72°; N4-C5-N6-N7 -179°; C5-N6-N7-C8 -90°; N6-N7-C8-C9 163°, 8.92
- 4: C1-C2-N4-C5 -177°; C2-N4-C5-N6 -68°; N4-C5-N6-N7 -58°; C5-N6-N7-C8 -149°; N6-N7-C8-C9 16°, 9.40
- 5: C1-C2-N4-C5 177°; C2-N4-C5-N6 -72°; N4-C5-N6-N7 177°; C5-N6-N7-C8 144°; N6-N7-C8-C9 -17°, 18.47